Bond strengths of c1cc(NCC2CC2)cc(C2CC2)c1, calculated (isolated molecules, 298.15 K, from a machine-learned potential, ±0.6 kcal/mol)

{"bond": "C-N", "radicals_formed": "[c]1cccc(C2CC2)c1 + [NH]CC1CC1", "bond_dissociation_enthalpy_kcal_per_mol": 100.6}
{"bond": "C-N", "radicals_formed": "[NH]c1cccc(C2CC2)c1 + [CH2]C1CC1", "bond_dissociation_enthalpy_kcal_per_mol": 70.7}
{"bond": "C-C", "radicals_formed": "[CH2]Nc1cccc(C2CC2)c1 + [CH]1CC1", "bond_dissociation_enthalpy_kcal_per_mol": 90.2}
{"bond": "C-C", "radicals_formed": "[c]1cccc(NCC2CC2)c1 + [CH]1CC1", "bond_dissociation_enthalpy_kcal_per_mol": 112.1}
{"bond": "C-H", "radicals_formed": "[c]1cc(NCC2CC2)cc(C2CC2)c1 + [H]", "bond_dissociation_enthalpy_kcal_per_mol": 112.1}
{"bond": "C-H", "radicals_formed": "[c]1ccc(C2CC2)cc1NCC1CC1 + [H]", "bond_dissociation_enthalpy_kcal_per_mol": 112.9}
{"bond": "N-H", "radicals_formed": "c1cc([N]CC2CC2)cc(C2CC2)c1 + [H]", "bond_dissociation_enthalpy_kcal_per_mol": 89.0}
{"bond": "C-H", "radicals_formed": "[CH](Nc1cccc(C2CC2)c1)C1CC1 + [H]", "bond_dissociation_enthalpy_kcal_per_mol": 90.2}
{"bond": "C-H", "radicals_formed": "c1cc(NC[C]2CC2)cc(C2CC2)c1 + [H]", "bond_dissociation_enthalpy_kcal_per_mol": 107.1}
{"bond": "C-H", "radicals_formed": "[CH]1CC1CNc1cccc(C2CC2)c1 + [H]", "bond_dissociation_enthalpy_kcal_per_mol": 109.0}
{"bond": "C-H", "radicals_formed": "[c]1c(NCC2CC2)cccc1C1CC1 + [H]", "bond_dissociation_enthalpy_kcal_per_mol": 112.6}
{"bond": "C-H", "radicals_formed": "c1cc(NCC2CC2)cc([C]2CC2)c1 + [H]", "bond_dissociation_enthalpy_kcal_per_mol": 97.5}
{"bond": "C-H", "radicals_formed": "[CH]1CC1c1cccc(NCC2CC2)c1 + [H]", "bond_dissociation_enthalpy_kcal_per_mol": 108.0}
{"bond": "C-H", "radicals_formed": "[c]1ccc(NCC2CC2)cc1C1CC1 + [H]", "bond_dissociation_enthalpy_kcal_per_mol": 113.0}